# Computed vibrations (gas phase, harmonic)

## COc1nc(N(C)c2ccccc2NN)ns1, C10H13N5OS

Vibrational wavenumbers, cm⁻¹: 30, 36, 63, 109, 118, 125, 151, 164, 184, 193, 215, 247, 276, 296, 322, 329, 372, 405, 417, 461, 514, 546, 577, 587, 614, 628, 649, 703, 747, 760, 770, 798, 812, 858, 864, 876, 947, 951, 986, 1007, 1033, 1064, 1105, 1132, 1156, 1174, 1184, 1187, 1190, 1228, 1275, 1290, 1320, 1328, 1333, 1345, 1407, 1452, 1467, 1476, 1493, 1494, 1499, 1507, 1511, 1542, 1573, 1590, 1639, 1653, 1690, 3029, 3063, 3118, 3147, 3158, 3182, 3184, 3188, 3201, 3211, 3447, 3561, 3571
Zero-point energy: 622.7 kJ/mol
Entropy at 298.15 K (vibrations below 60 cm^-1 counted as 60): 533.9 J/(mol K)
Rotational constants (GHz): 0.677, 0.273, 0.245

## COc1nc(N(N)C[C@@H](c2cccnc2)P(C)C)c2nonc2n1, C14H18N7O2P

Vibrational wavenumbers, cm⁻¹: 17, 23, 38, 43, 47, 73, 100, 107, 117, 134, 154, 174, 181, 192, 205, 213, 215, 228, 239, 247, 253, 278, 284, 315, 366, 404, 404, 414, 431, 447, 520, 541, 580, 589, 607, 616, 633, 673, 691, 728, 730, 737, 763, 772, 806, 809, 829, 841, 851, 878, 898, 915, 922, 930, 947, 967, 974, 981, 1007, 1017, 1034, 1042, 1054, 1063, 1080, 1128, 1135, 1179, 1186, 1203, 1221, 1228, 1246, 1258, 1272, 1312, 1320, 1335, 1350, 1370, 1379, 1389, 1395, 1429, 1457, 1459, 1461, 1467, 1474, 1475, 1481, 1489, 1495, 1506, 1512, 1529, 1573, 1616, 1630, 1636, 1653, 1681, 3026, 3029, 3033, 3064, 3080, 3115, 3121, 3129, 3131, 3138, 3148, 3152, 3177, 3178, 3183, 3208, 3428, 3506
Zero-point energy: 862.2 kJ/mol
Entropy at 298.15 K (vibrations below 60 cm^-1 counted as 60): 666.6 J/(mol K)
Rotational constants (GHz): 0.332, 0.155, 0.119

## COc1nc(NC(C)=O)c(F)c(P(C)C)c1C(=O)O, C11H14FN2O4P

Vibrational wavenumbers, cm⁻¹: 24, 34, 44, 53, 65, 92, 104, 112, 142, 152, 164, 191, 200, 206, 212, 233, 246, 255, 269, 287, 296, 316, 348, 376, 385, 447, 506, 522, 558, 568, 593, 609, 661, 686, 691, 700, 707, 731, 734, 780, 805, 831, 838, 875, 898, 927, 962, 975, 1035, 1058, 1066, 1144, 1180, 1183, 1218, 1230, 1276, 1315, 1316, 1334, 1366, 1397, 1415, 1419, 1461, 1466, 1468, 1470, 1481, 1482, 1484, 1497, 1504, 1510, 1531, 1610, 1643, 1766, 1791, 3033, 3043, 3052, 3069, 3119, 3123, 3129, 3146, 3148, 3152, 3171, 3178, 3603, 3761
Zero-point energy: 653.5 kJ/mol
Entropy at 298.15 K (vibrations below 60 cm^-1 counted as 60): 620.6 J/(mol K)
Rotational constants (GHz): 0.456, 0.269, 0.180

## COc1nc(NN)c(Br)c(S(=O)(=O)CC(N)=O)c1Cl, C8H10BrClN4O4S

Vibrational wavenumbers, cm⁻¹: 25, 30, 44, 58, 61, 109, 125, 161, 164, 175, 183, 187, 191, 205, 216, 236, 249, 268, 298, 311, 317, 354, 356, 382, 397, 451, 477, 493, 536, 541, 568, 582, 627, 643, 682, 701, 717, 764, 790, 807, 848, 887, 920, 966, 1051, 1088, 1111, 1140, 1159, 1184, 1191, 1204, 1233, 1260, 1270, 1330, 1359, 1374, 1391, 1410, 1436, 1441, 1497, 1501, 1506, 1512, 1584, 1610, 1635, 1706, 1773, 3058, 3074, 3138, 3177, 3178, 3468, 3546, 3566, 3641, 3707
Zero-point energy: 530.0 kJ/mol
Entropy at 298.15 K (vibrations below 60 cm^-1 counted as 60): 612.7 J/(mol K)
Rotational constants (GHz): 0.290, 0.270, 0.178

## COc1nc(O)cnc1OC(=O)[C@@H]1CC[C@@H](C=O)[C@@H]1B(O)O, C12H15BN2O7

Vibrational wavenumbers, cm⁻¹: 31, 39, 55, 69, 76, 82, 106, 113, 129, 166, 177, 189, 194, 214, 225, 232, 269, 281, 323, 355, 374, 407, 412, 428, 451, 465, 486, 495, 515, 582, 598, 603, 626, 642, 660, 696, 716, 739, 780, 790, 794, 820, 849, 860, 877, 896, 927, 941, 983, 1005, 1013, 1039, 1061, 1091, 1094, 1096, 1106, 1141, 1157, 1180, 1187, 1197, 1204, 1220, 1223, 1247, 1270, 1277, 1292, 1303, 1323, 1332, 1342, 1356, 1373, 1388, 1401, 1421, 1445, 1451, 1492, 1494, 1504, 1507, 1511, 1526, 1611, 1662, 1755, 1793, 2934, 2975, 3050, 3060, 3062, 3068, 3099, 3112, 3133, 3146, 3191, 3225, 3684, 3804, 3812
Zero-point energy: 748.8 kJ/mol
Entropy at 298.15 K (vibrations below 60 cm^-1 counted as 60): 613.7 J/(mol K)
Rotational constants (GHz): 0.504, 0.202, 0.180

## COc1nc(O)cnc1OC(=O)[C@@H]1CC[C@H](C=O)[C@H]1B(O)O, C12H15BN2O7

Vibrational wavenumbers, cm⁻¹: 22, 29, 41, 56, 70, 89, 105, 106, 115, 153, 166, 169, 188, 192, 215, 239, 260, 268, 341, 350, 363, 407, 413, 430, 449, 470, 474, 506, 518, 559, 583, 613, 619, 663, 674, 692, 719, 741, 751, 786, 787, 825, 842, 860, 885, 920, 937, 957, 983, 1016, 1019, 1043, 1064, 1080, 1092, 1106, 1128, 1138, 1169, 1180, 1185, 1204, 1212, 1219, 1226, 1258, 1270, 1282, 1305, 1310, 1312, 1335, 1345, 1355, 1385, 1387, 1402, 1417, 1448, 1453, 1494, 1496, 1499, 1509, 1512, 1525, 1612, 1662, 1756, 1789, 2936, 2991, 3052, 3058, 3061, 3062, 3069, 3099, 3124, 3145, 3182, 3224, 3704, 3781, 3806
Zero-point energy: 748.2 kJ/mol
Entropy at 298.15 K (vibrations below 60 cm^-1 counted as 60): 620.8 J/(mol K)
Rotational constants (GHz): 0.540, 0.176, 0.156